Calculated enthalpies of isomers of C7H12FN (isolated molecules, 298.15 K, ±0.008 eV)

| isomer | enthalpy above the lowest of these (eV) |
| --- | --- |
| FC[C@@H]1N[C@H]1C1CCC1 | 0.000 |
| FC[C@@H]1N[C@@H]1C1CCC1 | 0.028 |